Conformers, calculated (gas phase, atoms numbered as in the SMILES, hydrogens last, machine-learned potential, ±0.4 kJ/mol)

**O=C(NCBr)OCCO**

conformer: shape | relative energy (kJ/mol)
- 1: O1-C2-N3-C4 -14°; C2-N3-C4-Br5 -84°; O1-C2-O6-C7 -6°; C2-O6-C7-C8 72°; O6-C7-C8-O9 -94°; hydrogen bond O9-H···O1 1.93 Å | 0.00
- 2: O1-C2-N3-C4 162°; C2-N3-C4-Br5 -69°; O1-C2-O6-C7 -8°; C2-O6-C7-C8 -83°; O6-C7-C8-O9 -61° | 0.58
- 3: O1-C2-N3-C4 166°; C2-N3-C4-Br5 -77°; O1-C2-O6-C7 -6°; C2-O6-C7-C8 74°; O6-C7-C8-O9 -92°; hydrogen bond O9-H···O1 1.91 Å | 4.33
- 4: O1-C2-N3-C4 168°; C2-N3-C4-Br5 -77°; O1-C2-O6-C7 4°; C2-O6-C7-C8 -73°; O6-C7-C8-O9 92°; hydrogen bond O9-H···O1 1.91 Å | 4.37
- 5: O1-C2-N3-C4 162°; C2-N3-C4-Br5 -76°; O1-C2-O6-C7 -1°; C2-O6-C7-C8 86°; O6-C7-C8-O9 63° | 8.59

**O=C(NCBr)OCF**

- 1: O1-C2-N3-C4 -13°; C2-N3-C4-Br5 -85°; O1-C2-O6-C7 -7°; C2-O6-C7-F8 -86° | 0.00
- 2: O1-C2-N3-C4 167°; C2-N3-C4-Br5 -78°; O1-C2-O6-C7 4°; C2-O6-C7-F8 86° | 5.42
- 3: O1-C2-N3-C4 165°; C2-N3-C4-Br5 -78°; O1-C2-O6-C7 -1°; C2-O6-C7-F8 174° | 13.32

**O=C(NCBr)OCS**

- 1: O1-C2-N3-C4 -14°; C2-N3-C4-Br5 -85°; O1-C2-O6-C7 -4°; C2-O6-C7-S8 -77°; O6-C7-S8-H14 80° | 0.00
- 2: O1-C2-N3-C4 165°; C2-N3-C4-Br5 -78°; O1-C2-O6-C7 -3°; C2-O6-C7-S8 -77°; O6-C7-S8-H14 79° | 6.02
- 3: O1-C2-N3-C4 14°; C2-N3-C4-Br5 83°; O1-C2-O6-C7 1°; C2-O6-C7-S8 -175°; O6-C7-S8-H14 -74° | 10.22
- 4: O1-C2-N3-C4 166°; C2-N3-C4-Br5 -77°; O1-C2-O6-C7 -2°; C2-O6-C7-S8 176°; O6-C7-S8-H14 74° | 13.54

**O=C(NCBr)OC[N+](=O)[O-]**

- 1: O1-C2-N3-C4 -12°; C2-N3-C4-Br5 -87°; O1-C2-O6-C7 -8°; C2-O6-C7-N8 -82°; O6-C7-N8-O9 -173° | 0.00
- 2: O1-C2-N3-C4 11°; C2-N3-C4-Br5 85°; O1-C2-O6-C7 -10°; C2-O6-C7-N8 -80°; O6-C7-N8-O9 7° | 1.49
- 3: O1-C2-N3-C4 -169°; C2-N3-C4-Br5 79°; O1-C2-O6-C7 -6°; C2-O6-C7-N8 -80°; O6-C7-N8-O9 -177° | 5.24
- 4: O1-C2-N3-C4 168°; C2-N3-C4-Br5 -80°; O1-C2-O6-C7 -7°; C2-O6-C7-N8 -80°; O6-C7-N8-O9 -174° | 8.05

**O=C(NCBr)OCc1ccccc1**

- 1: O1-C2-N3-C4 163°; C2-N3-C4-Br5 -74°; O1-C2-O6-C7 -9°; C2-O6-C7-C8 -79°; O6-C7-C8-C9 111° | 0.00
- 2: O1-C2-N3-C4 166°; C2-N3-C4-Br5 -79°; O1-C2-O6-C7 4°; C2-O6-C7-C8 85°; O6-C7-C8-C9 -94° | 0.11
- 3: O1-C2-N3-C4 164°; C2-N3-C4-Br5 -75°; O1-C2-O6-C7 -5°; C2-O6-C7-C8 -87°; O6-C7-C8-C9 -89° | 0.24
- 4: O1-C2-N3-C4 -165°; C2-N3-C4-Br5 74°; O1-C2-O6-C7 4°; C2-O6-C7-C8 167°; O6-C7-C8-C9 -50° | 0.79

**O=C(NCC(F)(F)F)OCO**

- 1: O1-C2-N3-C4 4°; C2-N3-C4-C5 105°; N3-C4-C5-F6 59°; O1-C2-O9-C10 -2°; C2-O9-C10-O11 68°; hydrogen bond O11-H···O1 2.20 Å | 0.00
- 2: O1-C2-N3-C4 8°; C2-N3-C4-C5 101°; N3-C4-C5-F6 -60°; O1-C2-O9-C10 1°; C2-O9-C10-O11 -68°; hydrogen bond O11-H···O1 2.21 Å | 0.36
- 3: O1-C2-N3-C4 172°; C2-N3-C4-C5 -94°; N3-C4-C5-F6 -179°; O1-C2-O9-C10 -2°; C2-O9-C10-O11 68°; hydrogen bond O11-H···O1 2.18 Å | 5.54
- 4: O1-C2-N3-C4 172°; C2-N3-C4-C5 -94°; N3-C4-C5-F6 -60°; O1-C2-O9-C10 2°; C2-O9-C10-O11 -68°; hydrogen bond O11-H···O1 2.19 Å | 6.93